Computed acidities (gas phase, 298.15 K, ±0.6 kcal/mol)

NC(=O)c1cccc(NC(=O)CBr)c1:

{"ion_formed": "NC(=O)c1cccc([N-]C(=O)CBr)c1", "atom": "N", "deprotonation_enthalpy_kcal_per_mol": 336.5}
{"ion_formed": "[NH-]C(=O)c1cccc(NC(=O)CBr)c1", "atom": "N", "deprotonation_enthalpy_kcal_per_mol": 349.7}
{"ion_formed": "NC(=O)c1cccc(NC(=O)[CH-]Br)c1", "atom": "C", "deprotonation_enthalpy_kcal_per_mol": 351.6}

CSc1ccc2ccc(S)nc2c1:

{"ion_formed": "CSc1ccc2ccc([S-])nc2c1", "atom": "S", "deprotonation_enthalpy_kcal_per_mol": 334.4}